One bond to hydrogen stretched or pressed, calculated positions (Å) and forces (eV/Å, ±0.009). Atoms in the order of the SMILES, hydrogens last

molecule                    bond     relaxed length (Å)  length (Å)  force on H, away from its neighbour (eV/Å)  energy above the relaxed shape (eV)
COC/C=C(/c1ccc(N)cc1)C1CC1  C13–H28  1.084               0.954       6.532                                       0.373
ClC[C@H]1C=CCC1             C3–H10   1.095               1.423       -4.185                                      0.941

## COC/C=C(/c1ccc(N)cc1)C1CC1

atom  x (Å)   y (Å)   z (Å)   Fx (eV/Å)  Fy (eV/Å)  Fz (eV/Å)
C1    -3.665  1.230   2.904   -0.015     -0.003     0.001
O2    -2.502  0.615   2.404   -0.005     0.001      -0.011
C3    -2.629  0.327   1.019   0.026      -0.049     0.029
C4    -1.406  -0.399  0.572   0.002      0.016      -0.014
C5    -0.439  0.109   -0.210  0.042      -0.052     0.102
C6    0.738   -0.708  -0.587  -0.015     -0.002     0.038
C7    1.251   -1.696  0.261   0.015      0.004      -0.038
C8    2.342   -2.469  -0.106  -0.041     0.024      0.015
C9    2.963   -2.280  -1.342  0.043      -0.009     -0.044
N10   4.099   -3.018  -1.688  -0.026     0.013      0.027
C11   2.473   -1.285  -2.188  -0.037     0.023      0.016
C12   1.386   -0.509  -1.808  0.034      -0.047     -0.002
C13   -0.496  1.502   -0.753  2.754      -0.579     5.654
C14   -0.660  2.672   0.180   0.070      -0.033     0.040
C15   0.661   2.428   -0.492  -0.028     0.022      0.064
H16   -3.504  1.418   3.962   -0.002     0.007      0.007
H17   -3.862  2.180   2.395   0.001      -0.008     -0.002
H18   -4.540  0.582   2.784   0.011      0.009      -0.004
H19   -3.514  -0.305  0.865   -0.002     0.001      -0.004
H20   -2.775  1.251   0.456   -0.005     0.031      -0.009
H21   -1.314  -1.419  0.924   -0.005     -0.008     -0.001
H22   0.806   -1.846  1.234   -0.009     0.000      0.012
H23   2.728   -3.213  0.578   0.013      -0.019     0.013
H24   4.152   -3.920  -1.246  0.003      0.000      -0.001
H25   4.254   -3.090  -2.680  0.004      -0.001     -0.017
H26   2.951   -1.112  -3.143  0.004      -0.002     -0.005
H27   1.031   0.259   -2.481  -0.002     0.018      -0.011
H28   -0.909  1.592   -1.608  -2.826     0.636      -5.855
H29   -1.256  3.507   -0.157  -0.014     0.008      -0.017
H30   -0.736  2.446   1.233   0.006      0.014      0.008
H31   0.966   3.099   -1.282  -0.010     -0.016     0.000
H32   1.464   2.039   0.115   0.014      0.004      0.011

## ClC[C@H]1C=CCC1

atom  x (Å)   y (Å)   z (Å)   Fx (eV/Å)  Fy (eV/Å)  Fz (eV/Å)
Cl1   -2.111  -2.337  -1.051  0.038      -0.013     -0.027
C2    -0.878  -1.084  -1.385  -0.414     0.162      0.110
C3    -0.706  -0.141  -0.211  -2.807     1.263      0.801
C4    -0.123  -0.782  1.022   -0.361     0.111      -0.065
C5    0.833   -0.028  1.565   0.021      0.075      -0.070
C6    1.048   1.248   0.795   -0.038     -0.006     0.011
C7    0.316   0.969   -0.529  -0.241     0.143      0.086
H8    -1.210  -0.554  -2.274  0.011      -0.002     0.007
H9    0.050   -1.609  -1.602  0.033      0.029      0.066
H10   -1.981  0.413   0.093   3.732      -1.662     -0.907
H11   -0.489  -1.718  1.418   -0.006     0.017      -0.022
H12   1.367   -0.267  2.473   0.025      -0.020     0.009
H13   0.605   2.092   1.329   -0.013     -0.007     -0.007
H14   2.101   1.485   0.645   0.004      -0.009     -0.001
H15   1.033   0.585   -1.259  -0.020     -0.051     0.002
H16   -0.150  1.854   -0.959  0.032      -0.029     0.008